Calculated tautomeric equilibria (isolated molecules, 298.15 K, from a machine-learned potential, ±0.02 eV)

tautomer A: tautomer B | ΔH (A to B) (eV) | ΔG (A to B) (eV)
O=C(CO)C(O)OC(F)(F)F: OC=C(O)C(O)OC(F)(F)F | 0.276 | 0.295
O=C(CO)C(O)OC(F)(F)F: OCC(O)=C(O)OC(F)(F)F | 0.516 | 0.538
O=C(CO)C(O)OC(F)(F)F: O=CC(O)C(O)OC(F)(F)F | -0.006 | 0.022
O=C(CO)C(O)OC(F)(F)F: O=C(OC(F)(F)F)C(O)CO | -0.331 | -0.314